**Conformers (computed, isolated molecules, atoms numbered as in the SMILES, hydrogens last, from a machine-learned potential, ±0.1 kcal/mol)**

COc1ccc(-c2ccc(C(N)=O)s2)cc1:

conformer	shape	energy above the lowest (kcal/mol)
1	C1-O2-C3-C4 1°; C5-C6-C7-C8 152°; C9-C10-C11-N12 6°; C10-C11-N12-H24 171°	0.00
2	C1-O2-C3-C4 0°; C5-C6-C7-C8 -152°; C9-C10-C11-N12 9°; C10-C11-N12-H24 171°	0.06
3	C1-O2-C3-C4 1°; C5-C6-C7-C8 -150°; C9-C10-C11-N12 -172°; C10-C11-N12-H24 20°	0.13
4	C1-O2-C3-C4 0°; C5-C6-C7-C8 28°; C9-C10-C11-N12 -174°; C10-C11-N12-H24 19°	0.16
5	C1-O2-C3-C4 -180°; C5-C6-C7-C8 151°; C9-C10-C11-N12 -8°; C10-C11-N12-H24 -171°	0.18

COc1ccc(-c2ccc(C=O)s2)cc1:

conformer	shape	energy above the lowest (kcal/mol)
1	C1-O2-C3-C4 1°; C5-C6-C7-C8 -152°; C9-C10-C11-O12 179°	0.00
2	C1-O2-C3-C4 -1°; C5-C6-C7-C8 -27°; C9-C10-C11-O12 -179°	0.11
3	C1-O2-C3-C4 179°; C5-C6-C7-C8 -27°; C9-C10-C11-O12 0°	1.31

COc1ccc(-c2ccc(CC(C)=O)s2)cc1:

conformer	shape	energy above the lowest (kcal/mol)
1	C1-O2-C3-C4 0°; C5-C6-C7-C8 151°; C9-C10-C11-C12 -112°; C10-C11-C12-C13 50°	0.00
2	C1-O2-C3-C4 -179°; C5-C6-C7-C8 151°; C9-C10-C11-C12 -109°; C10-C11-C12-C13 49°	0.09
3	C1-O2-C3-C4 0°; C5-C6-C7-C8 150°; C9-C10-C11-C12 69°; C10-C11-C12-C13 63°	0.22
4	C1-O2-C3-C4 179°; C5-C6-C7-C8 26°; C9-C10-C11-C12 65°; C10-C11-C12-C13 65°	0.22
5	C1-O2-C3-C4 1°; C5-C6-C7-C8 152°; C9-C10-C11-C12 60°; C10-C11-C12-C13 70°	0.24

COc1ccc(-c2ccc(CCl)s2)cc1:

conformer	shape	energy above the lowest (kcal/mol)
1	C1-O2-C3-C4 180°; C5-C6-C7-C8 28°; C9-C10-C11-Cl12 101°	0.00
2	C1-O2-C3-C4 2°; C5-C6-C7-C8 -29°; C9-C10-C11-Cl12 103°	0.14

COc1ccc(-c2ccc(O)s2)cc1:

conformer	shape	energy above the lowest (kcal/mol)
1	C1-O2-C3-C4 -179°; C5-C6-C7-C8 29°; C9-C10-O11-H22 0°	0.00
2	C1-O2-C3-C4 -180°; C5-C6-C7-C8 -151°; C9-C10-O11-H22 -1°	0.09
3	C1-O2-C3-C4 -179°; C5-C6-C7-C8 27°; C9-C10-O11-H22 -165°	0.31
4	C1-O2-C3-C4 0°; C5-C6-C7-C8 -28°; C9-C10-O11-H22 171°	0.38

COc1ccc(-c2ccc([N+](=O)[O-])cc2)s1:

conformer	shape	energy above the lowest (kcal/mol)
1	C1-O2-C3-C4 0°; C5-C6-C7-C8 -21°; C9-C10-N11-O12 178°	0.00
2	C1-O2-C3-C4 178°; C5-C6-C7-C8 -19°; C9-C10-N11-O12 1°	0.70